## Conformers (calculated, gas phase, atoms numbered as in the SMILES, hydrogens last, ±0.004 eV)

### C[Si](C)(C)CC(=O)[C@H](O)c1ccccc1

conformer: shape, ΔE (eV)
1: C1-Si2-C5-C6 -76°; Si2-C5-C6-O7 62°; C5-C6-C8-O9 -175°; C6-C8-O9-H28 -1°; C6-C8-C10-C11 89°; hydrogen bond O9-H···O7 1.93 Å, 0.000
2: C1-Si2-C5-C6 67°; Si2-C5-C6-O7 -79°; C5-C6-C8-O9 -172°; C6-C8-O9-H28 -3°; C6-C8-C10-C11 -103°; hydrogen bond O9-H···O7 1.94 Å, 0.019
3: C1-Si2-C5-C6 65°; Si2-C5-C6-O7 -80°; C5-C6-C8-O9 -173°; C6-C8-O9-H28 -2°; C6-C8-C10-C11 -108°; hydrogen bond O9-H···O7 1.94 Å, 0.020

### Cc1ccc([C@H](O)C(=O)CC(F)F)cc1

1: C4-C5-C6-O7 -132°; C5-C6-O7-H22 -129°; C5-C6-C8-O9 125°; C6-C8-C10-C11 -145°; C8-C10-C11-F12 70°; hydrogen bond O7-H···O9 2.00 Å, 0.000
2: C4-C5-C6-O7 -136°; C5-C6-O7-H22 -128°; C5-C6-C8-O9 125°; C6-C8-C10-C11 -151°; C8-C10-C11-F12 69°; hydrogen bond O7-H···O9 1.99 Å, 0.000
3: C4-C5-C6-O7 -138°; C5-C6-O7-H22 -126°; C5-C6-C8-O9 125°; C6-C8-C10-C11 91°; C8-C10-C11-F12 58°; hydrogen bond O7-H···O9 1.98 Å, 0.039
4: C4-C5-C6-O7 -136°; C5-C6-O7-H22 -123°; C5-C6-C8-O9 120°; C6-C8-C10-C11 -73°; C8-C10-C11-F12 -49°; hydrogen bond O7-H···O9 1.97 Å, 0.063
5: C4-C5-C6-O7 -116°; C5-C6-O7-H22 -126°; C5-C6-C8-O9 123°; C6-C8-C10-C11 -43°; C8-C10-C11-F12 -175°; hydrogen bond O7-H···O9 1.97 Å, 0.069